Bonds broken and formed, computed (isolated molecules, 298.15 K, bond dissociation enthalpies in kcal/mol, ±0.5 kcal/mol):

C=C(O)CN + hydrogen sulfide, S -> NCS + vinyl alcohol, C=CO; broken C-C in C=C(O)CN 96.5, S-H in hydrogen sulfide, S 90.9; formed C-S in NCS 69.1, C-H in vinyl alcohol, C=CO 109.4; ΔH 187.4 - 178.5 = 8.9 kcal/mol

N#CC(O)C(=O)OCBr + hydrogen peroxide, OO -> O=C(OCBr)C(O)O + N#CO; broken C-C in N#CC(O)C(=O)OCBr 96.8, O-O in hydrogen peroxide, OO 50.1; formed C-O in O=C(OCBr)C(O)O 83.8, C-O in N#CO 117.6; ΔH 146.9 - 201.4 = -54.5 kcal/mol

oxiranylcyclopentane, C1CCC(C2CO2)C1 + bromine, BrBr -> hydrogen bromide, Br + BrC1CCCC1C1CO1; broken H-C in oxiranylcyclopentane, C1CCC(C2CO2)C1 96.6, Br-Br in bromine, BrBr 46.0; formed H-Br in hydrogen bromide, Br 87.2, C-Br in BrC1CCCC1C1CO1 69.5; ΔH 142.6 - 156.7 = -14.1 kcal/mol